**Calculated tautomers (isolated molecules, 298.15 K, from a machine-learned potential, ±0.5 kcal/mol)**

{"tautomer_a": "C=CC(N)C(=O)NC=[N+]([O-])O", "tautomer_b": "C=CC(N)C(=O)NC[N+](=O)[O-]", "delta_h_a_to_b_kcal_per_mol": -11.6, "delta_g_a_to_b_kcal_per_mol": -11.1}
{"tautomer_a": "C=CC(N)=C(O)NC[N+](=O)[O-]", "tautomer_b": "C=CC(N)C(=O)NC[N+](=O)[O-]", "delta_h_a_to_b_kcal_per_mol": -14.8, "delta_g_a_to_b_kcal_per_mol": -15.1}
{"tautomer_a": "C=CC(=N)C(O)NC[N+](=O)[O-]", "tautomer_b": "C=CC(N)C(=O)NC[N+](=O)[O-]", "delta_h_a_to_b_kcal_per_mol": -17.9, "delta_g_a_to_b_kcal_per_mol": -18.3}
{"tautomer_a": "C=CC(=N)C(O)NC=[N+]([O-])O", "tautomer_b": "C=CC(N)C(=O)NC[N+](=O)[O-]", "delta_h_a_to_b_kcal_per_mol": -28.5, "delta_g_a_to_b_kcal_per_mol": -28.3}
{"tautomer_a": "C=CC(N)C(O)=NC[SiH3]", "tautomer_b": "C=CC(N)C(=O)NC[SiH3]", "delta_h_a_to_b_kcal_per_mol": -11.8, "delta_g_a_to_b_kcal_per_mol": -12.1}
{"tautomer_a": "C=CC(=N)C(O)NC[SiH3]", "tautomer_b": "C=CC(N)C(=O)NC[SiH3]", "delta_h_a_to_b_kcal_per_mol": -18.9, "delta_g_a_to_b_kcal_per_mol": -19.2}
{"tautomer_a": "C=CC(N)=C(O)NC[SiH3]", "tautomer_b": "C=CC(N)C(=O)NC[SiH3]", "delta_h_a_to_b_kcal_per_mol": -17.1, "delta_g_a_to_b_kcal_per_mol": -17.3}
{"tautomer_a": "C=CC=C(N)C(O)NC", "tautomer_b": "C=CCC(N)C(=O)NC", "delta_h_a_to_b_kcal_per_mol": -21.7, "delta_g_a_to_b_kcal_per_mol": -22.3}
{"tautomer_a": "C=CCC(N)C(O)=NC", "tautomer_b": "C=CCC(N)C(=O)NC", "delta_h_a_to_b_kcal_per_mol": -15.3, "delta_g_a_to_b_kcal_per_mol": -15.3}
{"tautomer_a": "C=CCC(N)=C(O)NC", "tautomer_b": "C=CCC(N)C(=O)NC", "delta_h_a_to_b_kcal_per_mol": -25.2, "delta_g_a_to_b_kcal_per_mol": -26.0}
{"tautomer_a": "C=CCC(=N)C(O)NC", "tautomer_b": "C=CCC(N)C(=O)NC", "delta_h_a_to_b_kcal_per_mol": -21.4, "delta_g_a_to_b_kcal_per_mol": -21.8}
{"tautomer_a": "C=CC=C(N)C(O)NCCl", "tautomer_b": "C=CCC(N)C(=O)NCCl", "delta_h_a_to_b_kcal_per_mol": -20.3, "delta_g_a_to_b_kcal_per_mol": -20.6}
{"tautomer_a": "C=CCC(N)C(O)=NCCl", "tautomer_b": "C=CCC(N)C(=O)NCCl", "delta_h_a_to_b_kcal_per_mol": -13.5, "delta_g_a_to_b_kcal_per_mol": -13.7}
{"tautomer_a": "C=CCC(N)=C(O)NCCl", "tautomer_b": "C=CCC(N)C(=O)NCCl", "delta_h_a_to_b_kcal_per_mol": -23.6, "delta_g_a_to_b_kcal_per_mol": -23.2}
{"tautomer_a": "C=CCC(=N)C(O)NCCl", "tautomer_b": "C=CCC(N)C(=O)NCCl", "delta_h_a_to_b_kcal_per_mol": -22.2, "delta_g_a_to_b_kcal_per_mol": -21.9}